Computed reaction energies (isolated molecules, 298.15 K, machine-learned potential, ±3 kJ/mol)

reaction	type	heat of reaction (kJ/mol)	ΔG (kJ/mol)
OCc1ccc(CO)[nH]1 + methane, C ⇌ methanol, CO + Cc1ccc(CO)[nH]1	exchange of groups with methane	23	12
OCc1ccc(CO)[nH]1 + chlorine, ClCl ⇌ OCc1ccc(C(O)Cl)[nH]1 + hydrogen chloride, Cl	chlorination of a saturated carbon	-137	-134
OCc1ccc(Cc2ccccc2)[nH]1 + methane, C ⇌ Cc1ccc(CO)[nH]1 + toluene, Cc1ccccc1	exchange of groups with methane	13	-2
OCc1ccc(Cc2ccccc2)[nH]1 + methane, C ⇌ methanol, CO + Cc1ccc(Cc2ccccc2)[nH]1	exchange of groups with methane	24	15
OCc1ccc(F)[nH]1 + nitric acid, O[N+](=O)[O-] ⇌ O=[N+]([O-])c1cc(F)[nH]c1CO + water, O	nitration of the aromatic ring with nitric acid	-131	-125
OCc1ccc(F)[nH]1 + methane, C ⇌ methanol, CO + Cc1ccc(F)[nH]1	exchange of groups with methane	25	16
OCc1ccc([SiH3])[nH]1 + nitric acid, O[N+](=O)[O-] ⇌ O=[N+]([O-])c1cc(CO)[nH]c1[SiH3] + water, O	nitration of the aromatic ring with nitric acid	-142	-131
OCc1ccc([SiH3])[nH]1 ⇌ O=Cc1ccc([SiH3])[nH]1 + hydrogen, [H][H]	loss of hydrogen from the alcohol	48	14
OCc1ccc[nH]1 + chlorine, ClCl ⇌ OCc1ccc(Cl)[nH]1 + hydrogen chloride, Cl	chlorination of the aromatic ring	-113	-112
OCc1ccc[nH]1 + nitric acid, O[N+](=O)[O-] ⇌ O=[N+]([O-])c1cc[nH]c1CO + water, O	nitration of the aromatic ring with nitric acid	-137	-130
Oc1ccc(C(F)(F)F)[nH]1 + nitric acid, O[N+](=O)[O-] ⇌ O=[N+]([O-])c1cc(C(F)(F)F)[nH]c1O + water, O	nitration of the aromatic ring with nitric acid	-149	-139
Oc1ccc(C(F)(F)F)[nH]1 + chlorine, ClCl ⇌ Oc1cc(Cl)c(C(F)(F)F)[nH]1 + hydrogen chloride, Cl	chlorination of the aromatic ring	-108	-106